## Vibrations of O=C[C@@H]1CC[C@H](C=O)CC1, C8H12O2, calculated (gas phase, harmonic)

Frequencies (harmonic, cm-1): 58, 95, 116, 180, 211, 229, 305, 337, 395, 413, 438, 559, 666, 718, 767, 794, 803, 907, 930, 940, 948, 979, 995, 1059, 1077, 1104, 1122, 1142, 1187, 1218, 1239, 1293, 1309, 1316, 1336, 1366, 1373, 1388, 1390, 1410, 1421, 1428, 1482, 1491, 1498, 1508, 1777, 1778, 2902, 2907, 2980, 3006, 3032, 3036, 3038, 3039, 3076, 3086, 3100, 3101
Zero-point energy: 5.133 eV
Entropy at 298.15 K (vibrations below 60 cm^-1 counted as 60): 403.4 J/(mol K)
Rotational constants (GHz): 2.298, 0.862, 0.834